Tautomeric equilibria, calculated (isolated molecules, 298.15 K, from a machine-learned potential, ±0.6 kcal/mol):

| tautomer A | tautomer B | ΔH (A to B) (kcal/mol) | ΔG (A to B) (kcal/mol) |
| --- | --- | --- | --- |
| CN(C)C1=NOC(=O)C1 | CN(C)c1cc(O)on1 | 8.0 | 8.0 |
| CN(C)c1cc(=O)o[nH]1 | CN(C)c1cc(O)on1 | 2.1 | 2.1 |
| CC(O)=Nc1cccc(C(O)=NCCl)c1 | CC(=O)Nc1cccc(C(=O)NCCl)c1 | -22.5 | -23.2 |
| CC(=O)Nc1cccc(C(O)=NCCl)c1 | CC(=O)Nc1cccc(C(=O)NCCl)c1 | -12.5 | -12.8 |
| C=C(O)Nc1cccc(C(O)=NCCl)c1 | CC(=O)Nc1cccc(C(=O)NCCl)c1 | -36.8 | -37.6 |
| CC(O)=Nc1cccc(C(=O)NCCl)c1 | CC(=O)Nc1cccc(C(=O)NCCl)c1 | -10.2 | -10.8 |
| CC(O)=CC(O)C(O)Cc1ccc(C)cc1 | CC(=O)CC(O)C(O)Cc1ccc(C)cc1 | -12.1 | -11.8 |
| C=C(O)CC(O)C(O)Cc1ccc(C)cc1 | CC(=O)CC(O)C(O)Cc1ccc(C)cc1 | -13.1 | -12.7 |
| C=C(O)N1CCN(C(=O)OC)CC1 | COC(=O)N1CCN(C(C)=O)CC1 | -23.4 | -24.0 |
| N#CCNC=[N+]([O-])O | N#CCNC[N+](=O)[O-] | -11.6 | -11.0 |
| COC(=N)C(O)OCN(C)C | COC(N)C(=O)OCN(C)C | -9.4 | -10.1 |
| COC(N)=C(O)OCN(C)C | COC(N)C(=O)OCN(C)C | -26.8 | -26.5 |
| CC(=O)N=c1cc(O)nc(C(C)C)[nH]1 | CC(=O)Nc1cc(O)nc(C(C)C)n1 | -8.0 | -8.5 |
| CC(O)=Nc1cc(O)nc(C(C)C)n1 | CC(=O)Nc1cc(O)nc(C(C)C)n1 | -6.5 | -7.3 |
| CC(=O)N=C1CC(=O)NC(C(C)C)=N1 | CC(=O)Nc1cc(O)nc(C(C)C)n1 | -17.6 | -17.1 |
| CC(=O)NC1=NC(=C(C)C)NC(O)=C1 | CC(=O)Nc1cc(O)nc(C(C)C)n1 | -27.7 | -26.3 |
| C=C1C=Cc2ccc(Br)cc2N1 | Cc1ccc2ccc(Br)cc2n1 | -15.1 | -15.6 |